Calculated conformers (gas phase, atoms numbered as in the SMILES, hydrogens last, machine-learned potential, ±0.4 kJ/mol)

O=C(O)c1cccc2c1CCN2

conformer: shape | relative energy (kJ/mol)
1: O1-C2-O3-H13 0°; O1-C2-C4-C5 -176° | 0.00
2: O1-C2-O3-H13 0°; O1-C2-C4-C5 5° | 3.08
3: O1-C2-O3-H13 173°; O1-C2-C4-C5 155° | 20.81

O=C(O)c1cccc2nccc(O)c12

1: O1-C2-O3-H15 1°; O1-C2-C4-C5 -163°; C11-C12-O13-H21 169°; hydrogen bond O13-H···O1 1.58 Å | 0.00
2: O1-C2-O3-H15 1°; O1-C2-C4-C5 35°; C11-C12-O13-H21 156° | 19.23
3: O1-C2-O3-H15 4°; O1-C2-C4-C5 67°; C11-C12-O13-H21 -2° | 27.00

O=C(O)c1cccc2ncncc12

1: O1-C2-O3-H14 1°; O1-C2-C4-C5 -168° | 0.00
2: O1-C2-O3-H14 0°; O1-C2-C4-C5 1° | 5.16
3: O1-C2-O3-H14 -173°; O1-C2-C4-C5 -141° | 23.15
4: O1-C2-O3-H14 -172°; O1-C2-C4-C5 44° | 28.51

19
O=C(O)c1cccc2ncncc12 conformer 1, 0.00 kJ/mol
O -2.776 0.137 -1.109
C -1.701 0.005 -1.640
O -1.588 -0.168 -2.973
C -0.382 0.023 -0.955
C 0.764 0.118 -1.714
C 2.037 0.180 -1.110
C 2.160 0.142 0.252
C 1.003 0.034 1.061
N 1.174 -0.008 2.411
C 0.086 -0.123 3.129
N -1.191 -0.217 2.680
C -1.363 -0.167 1.379
C -0.279 -0.028 0.469
H -2.491 -0.142 -3.314
H 0.681 0.153 -2.789
H 2.914 0.261 -1.736
H 3.118 0.189 0.747
H 0.207 -0.152 4.204
H -2.374 -0.236 1.010

19
O=C(O)c1cccc2ncncc12 conformer 2, 5.16 kJ/mol
O 3.100 -0.507 -1.434
C 2.328 -0.517 -0.509
O 2.712 -0.912 0.721
C 0.897 -0.108 -0.623
C 0.513 0.263 -1.893
C -0.803 0.675 -2.177
C -1.739 0.718 -1.181
C -1.383 0.345 0.137
N -2.356 0.407 1.089
C -2.009 0.058 2.300
N -0.785 -0.356 2.714
C 0.157 -0.416 1.801
C -0.064 -0.072 0.438
H 3.645 -1.146 0.637
H 1.255 0.228 -2.676
H -1.064 0.956 -3.186
H -2.758 1.028 -1.356
H -2.773 0.100 3.064
H 1.128 -0.743 2.132

19
O=C(O)c1cccc2ncncc12 conformer 3, 23.15 kJ/mol
O 1.262 -1.010 -2.610
C 1.727 -0.741 -1.539
O 3.007 -1.064 -1.251
C 0.976 -0.031 -0.456
C 1.613 0.908 0.322
C 0.912 1.631 1.313
C -0.419 1.398 1.528
C -1.101 0.433 0.748
N -2.424 0.221 0.992
C -3.012 -0.681 0.249
N -2.455 -1.435 -0.734
C -1.181 -1.231 -0.977
C -0.412 -0.280 -0.256
H 3.185 -0.884 -0.323
H 2.658 1.133 0.153
H 1.437 2.374 1.895
H -0.982 1.931 2.279
H -4.064 -0.858 0.431
H -0.726 -1.816 -1.764

19
O=C(O)c1cccc2ncncc12 conformer 4, 28.51 kJ/mol
O -2.218 0.031 2.662
C -1.151 0.302 2.192
O -0.124 0.670 2.992
C -0.874 0.300 0.720
C -1.819 0.875 -0.095
C -1.615 0.961 -1.489
C -0.478 0.456 -2.062
C 0.496 -0.174 -1.252
N 1.601 -0.699 -1.850
C 2.456 -1.305 -1.066
N 2.356 -1.494 0.276
C 1.297 -0.982 0.856
C 0.303 -0.260 0.146
H 0.614 0.978 2.458
H -2.721 1.269 0.351
H -2.367 1.434 -2.104
H -0.294 0.511 -3.125
H 3.341 -1.719 -1.530
H 1.198 -1.153 1.922

O=C(O)c1ccccc1/C=N/[C@@]12NCCC[C@@H]1CC[C@@H]2Br

1: O1-C2-O3-H22 180°; O1-C2-C4-C5 1°; C8-C9-C10-N11 179°; C10-N11-C12-N13 19°; N11 on C12 axial; C20 on C12 equatorial; C18 on C17 axial; hydrogen bond O3-H···N11 1.57 Å | 0.00
2: O1-C2-O3-H22 -1°; O1-C2-C4-C5 160°; C8-C9-C10-N11 -26°; C10-N11-C12-N13 15°; N11 on C12 axial; C20 on C12 equatorial; C18 on C17 axial | 0.03
3: O1-C2-O3-H22 -1°; O1-C2-C4-C5 -25°; C8-C9-C10-N11 -20°; C10-N11-C12-N13 18°; N11 on C12 axial; C20 on C12 equatorial; C18 on C17 axial | 6.62
4: O1-C2-O3-H22 1°; O1-C2-C4-C5 -161°; C8-C9-C10-N11 29°; C10-N11-C12-N13 179°; N11 on C12 axial; C20 on C12 equatorial; C18 on C17 axial | 11.03
5: O1-C2-O3-H22 0°; O1-C2-C4-C5 21°; C8-C9-C10-N11 27°; C10-N11-C12-N13 179°; N11 on C12 axial; C20 on C12 equatorial; C18 on C17 axial | 17.92